# Proton affinities of CCc1csc(C(C)C)n1 (calculated, isolated molecules, 298.15 K, ±0.5 kcal/mol)

{"ion_formed": "CCc1csc(C(C)C)[nH+]1", "atom": "N", "proton_affinity_kcal_per_mol": 226.9}